## Interaction energies (computed, isolated molecules, molecules kept rigid in the shapes that they have in contact, zero with the same shapes far apart, from a machine-learned potential, ±0.4 kJ/mol)

### CC[C@@H](Br)CN and acetamide (CC(N)=O), N···H

distance (Å): energy (kJ/mol)
1.63: -23
1.83: -41
2.03: -45
2.23: -42
2.43: -38
2.73: -30
3.03: -22
3.53: -14
4.03: -9
5.03: -4
6.03: -2
8.03: -1

### CC(=O)NC=O and 2-pyridone (O=c1cccc[nH]1), H···O

1.34: -31
1.54: -77
1.74: -87
1.94: -81
2.14: -71
2.44: -55
2.74: -42
3.24: -26
3.74: -17
4.74: -9
5.74: -5
7.74: -2

### FC(F)CO[SiH3] and dimethyl sulfide (CSC), Si···S

3.56: -12
3.76: -17
3.96: -18
4.16: -17
4.36: -15
4.66: -13
4.96: -10
5.46: -6
5.96: -4
6.96: -2
7.96: -1
9.96: 0